Computed isomers of C13H19ClF2N2O2S (gas phase, 298.15 K, ±1.3 kJ/mol):

isomer: ΔH relative to the lowest isomer listed (kJ/mol)
- CN(C)[C@@H](C[C@@H](O)c1ncc(Cl)o1)[C@H]1CC[C@H]1SC(F)F: 8
- CN(C)[C@@H](C[C@@H](O)c1ncc(Cl)o1)[C@@H]1CC[C@@H]1SC(F)F: 7
- CN(C)[C@@H](C[C@H](O)c1ncc(Cl)o1)[C@@H]1CC[C@@H]1SC(F)F: 5
- CN(C)[C@@H](C[C@@H](O)c1ncc(Cl)o1)[C@@H]1CC[C@H]1SC(F)F: 0